## Heats of reaction, computed (gas phase, 298.15 K, ±0.7 kcal/mol)

reaction: ΔH (kcal/mol), Gibbs energy of reaction (kcal/mol)
CN=C(C)[N+](=O)[O-] + 3 [H][H] (hydrogen) = CN=C(C)N + 2 O (water): -117.8, -113.8
CN=C(C)[N+](=O)[O-] + [H][H] (hydrogen) = CNC(C)[N+](=O)[O-]: -28.5, -19.2
CN=C(C)[N+](=O)[O-] + ClCl (chlorine) = CC(=NCCl)[N+](=O)[O-] + Cl (hydrogen chloride): -26.1, -25.3
CN=C(C)[N+](=O)[O-] + ClCl (chlorine) = CN=C(CCl)[N+](=O)[O-] + Cl (hydrogen chloride): -23.6, -23.0
CN=C(C)[N+](=O)[O-] + C (methane) = CC (ethane) + CN=C[N+](=O)[O-]: 8.6, 8.0
CN=C(C)c1ccc(C(F)(F)F)cc1 + ClCl (chlorine) = CN=C(CCl)c1ccc(C(F)(F)F)cc1 + Cl (hydrogen chloride): -25.2, -24.4
CN=C(C)c1ccc(C(F)(F)F)cc1 + [H][H] (hydrogen) = CNC(C)c1ccc(C(F)(F)F)cc1: -18.9, -9.8
CN=C(C)c1ccc(C(F)(F)F)cc1 + ClCl (chlorine) = CC(=NCCl)c1ccc(C(F)(F)F)cc1 + Cl (hydrogen chloride): -28.8, -27.6
CN=C(C)c1ccc(C(F)(F)F)cc1 + ClCl (chlorine) = CN=C(C)c1ccc(C(F)(F)F)cc1Cl + Cl (hydrogen chloride): -27.1, -26.5
CN=C(C)c1ccc(C(F)(F)F)cc1 + C (methane) = CC=NC + Cc1ccc(C(F)(F)F)cc1: 4.7, 2.0
CN=C(C)c1ccc(C(F)(F)F)cc1 + ClCl (chlorine) = CN=C(C)c1ccc(C(F)(F)F)c(Cl)c1 + Cl (hydrogen chloride): -26.2, -25.4
CN=C(C)c1ccc(C(F)(F)F)cc1 + O[N+](=O)[O-] (nitric acid) = CN=C(C)c1ccc(C(F)(F)F)cc1[N+](=O)[O-] + O (water): -25.1, -23.3
CN=C(C)c1ccc(C(F)(F)F)cc1 + O[N+](=O)[O-] (nitric acid) = CN=C(C)c1ccc(C(F)(F)F)c([N+](=O)[O-])c1 + O (water): -22.5, -20.8
CN=C(C)c1ccc(Cl)cc1 + C (methane) = CC=NC + Cc1ccc(Cl)cc1: 5.2, 2.5
CN=C(C)c1ccc(Cl)cc1 + ClCl (chlorine) = CC(=NCCl)c1ccc(Cl)cc1 + Cl (hydrogen chloride): -29.1, -28.0
CN=C(C)c1ccc(Cl)cc1 + ClCl (chlorine) = CN=C(C)c1ccc(Cl)cc1Cl + Cl (hydrogen chloride): -27.4, -26.8
CN=C(C)c1ccc(Cl)cc1 + ClCl (chlorine) = CN=C(C)c1ccc(Cl)c(Cl)c1 + Cl (hydrogen chloride): -27.4, -26.7
CN=C(C)c1ccc(Cl)cc1 + ClCl (chlorine) = CN=C(CCl)c1ccc(Cl)cc1 + Cl (hydrogen chloride): -25.4, -24.7
CN=C(C)c1ccc(Cl)cc1 + O[N+](=O)[O-] (nitric acid) = CN=C(C)c1ccc(Cl)c([N+](=O)[O-])c1 + O (water): -23.8, -22.4
CN=C(C)c1ccc(Cl)cc1 + [H][H] (hydrogen) = CNC(C)c1ccc(Cl)cc1: -19.7, -10.5
CN=C(C)c1ccc(Cl)cc1 + O[N+](=O)[O-] (nitric acid) = CN=C(C)c1ccc(Cl)cc1[N+](=O)[O-] + O (water): -25.4, -23.8
CN=C(C)c1ccc(F)cc1 + ClCl (chlorine) = CN=C(C)c1ccc(F)c(Cl)c1 + Cl (hydrogen chloride): -26.8, -26.1
CN=C(C)c1ccc(F)cc1 + C (methane) = CC=NC + Cc1ccc(F)cc1: 5.4, 2.7
CN=C(C)c1ccc(F)cc1 + [H][H] (hydrogen) = CNC(C)c1ccc(F)cc1: -19.5, -10.4
CN=C(C)c1ccc(F)cc1 + ClCl (chlorine) = CN=C(C)c1ccc(F)cc1Cl + Cl (hydrogen chloride): -26.6, -25.9
CN=C(C)c1ccc(F)cc1 + ClCl (chlorine) = CN=C(CCl)c1ccc(F)cc1 + Cl (hydrogen chloride): -25.5, -24.7
CN=C(C)c1ccc(F)cc1 + ClCl (chlorine) = CC(=NCCl)c1ccc(F)cc1 + Cl (hydrogen chloride): -29.2, -28.2
CN=C(C)c1ccc(F)cc1 + O[N+](=O)[O-] (nitric acid) = CN=C(C)c1ccc(F)c([N+](=O)[O-])c1 + O (water): -23.9, -22.5
CN=C(C)c1ccc(F)cc1 + O[N+](=O)[O-] (nitric acid) = CN=C(C)c1ccc(F)cc1[N+](=O)[O-] + O (water): -25.4, -23.9
CN=C(C)c1ccc(OC)cc1 + ClCl (chlorine) = CN=C(C)c1ccc(OC)cc1Cl + Cl (hydrogen chloride): -28.1, -27.6
CN=C(C)c1ccc(OC)cc1 + O[N+](=O)[O-] (nitric acid) = CN=C(C)c1ccc(OC)cc1[N+](=O)[O-] + O (water): -27.1, -25.4
CN=C(C)c1ccc(OC)cc1 + ClCl (chlorine) = CN=C(C)c1ccc(OCCl)cc1 + Cl (hydrogen chloride): -30.1, -29.4
CN=C(C)c1ccc(OC)cc1 + ClCl (chlorine) = CN=C(C)c1ccc(OC)c(Cl)c1 + Cl (hydrogen chloride): -27.7, -27.2
CN=C(C)c1ccc(OC)cc1 + O[N+](=O)[O-] (nitric acid) = CN=C(C)c1ccc(OC)c([N+](=O)[O-])c1 + O (water): -25.4, -24.1
CN=C(C)c1ccc(OC)cc1 + [H][H] (hydrogen) = CNC(C)c1ccc(OC)cc1: -19.0, -9.9
CN=C(C)c1ccc(OC)cc1 + C (methane) = CC (ethane) + CN=Cc1ccc(OC)cc1: 3.0, 2.3
CN=C(C)c1ccc(OC)cc1 + ClCl (chlorine) = CN=C(CCl)c1ccc(OC)cc1 + Cl (hydrogen chloride): -25.8, -25.1
CN=C(C)c1ccc([N+](=O)[O-])cc1 + ClCl (chlorine) = CN=C(CCl)c1ccc([N+](=O)[O-])cc1 + Cl (hydrogen chloride): -25.1, -24.3
CN=C(C)c1ccc([N+](=O)[O-])cc1 + ClCl (chlorine) = CN=C(C)c1ccc([N+](=O)[O-])cc1Cl + Cl (hydrogen chloride): -26.0, -25.4
CN=C(C)c1ccc([N+](=O)[O-])cc1 + C (methane) = CC=NC + Cc1ccc([N+](=O)[O-])cc1: 4.6, 1.9
CN=C(C)c1ccc([N+](=O)[O-])cc1 + ClCl (chlorine) = CN=C(C)c1ccc([N+](=O)[O-])c(Cl)c1 + Cl (hydrogen chloride): -22.3, -21.8
CN=C(C)c1ccc([N+](=O)[O-])cc1 + ClCl (chlorine) = CC(=NCCl)c1ccc([N+](=O)[O-])cc1 + Cl (hydrogen chloride): -28.6, -27.3
CN=C(C)c1ccc([N+](=O)[O-])cc1 + [H][H] (hydrogen) = CNC(C)c1ccc([N+](=O)[O-])cc1: -20.3, -11.0
CN=C(C)c1ccc([N+](=O)[O-])cc1 + C (methane) = CC (ethane) + CN=Cc1ccc([N+](=O)[O-])cc1: 3.5, 2.8
CN=C(C)c1ccc([N+](=O)[O-])cc1 + O[N+](=O)[O-] (nitric acid) = CN=C(C)c1ccc([N+](=O)[O-])cc1[N+](=O)[O-] + O (water): -24.1, -22.4
CN=C(C)c1ccco1 + O[N+](=O)[O-] (nitric acid) = CN=C(C)c1cc([N+](=O)[O-])co1 + O (water): -27.1, -25.7
CN=C(C)c1ccco1 + ClCl (chlorine) = CN=C(C)c1ccc(Cl)o1 + Cl (hydrogen chloride): -26.8, -26.2
CN=C(C)c1ccco1 + ClCl (chlorine) = CN=C(C)c1occc1Cl + Cl (hydrogen chloride): -24.4, -22.9
CN=C(C)c1ccco1 + ClCl (chlorine) = CC(=NCCl)c1ccco1 + Cl (hydrogen chloride): -29.3, -28.1
CN=C(C)c1ccco1 + O[N+](=O)[O-] (nitric acid) = CN=C(C)c1occc1[N+](=O)[O-] + O (water): -24.2, -21.8
CN=C(C)c1ccco1 + ClCl (chlorine) = CN=C(CCl)c1ccco1 + Cl (hydrogen chloride): -25.8, -24.1
CN=C(C)c1ccco1 + [H][H] (hydrogen) = CNC(C)c1ccco1: -19.0, -9.4
CN=C(C)c1ccco1 + C (methane) = CC (ethane) + CN=Cc1ccco1: 4.8, 4.8
CN=C(C)c1cccs1 + O[N+](=O)[O-] (nitric acid) = CN=C(C)c1ccc([N+](=O)[O-])s1 + O (water): -26.9, -25.7
CN=C(C)c1cccs1 + ClCl (chlorine) = CN=C(CCl)c1cccs1 + Cl (hydrogen chloride): -24.1, -22.5
CN=C(C)c1cccs1 + O[N+](=O)[O-] (nitric acid) = CN=C(C)c1cc([N+](=O)[O-])cs1 + O (water): -29.8, -28.6
CN=C(C)c1cccs1 + C (methane) = CC (ethane) + CN=Cc1cccs1: 4.4, 4.4
CN=C(C)c1cccs1 + C (methane) = CC=NC + Cc1cccs1 (2-methylthiophene): 6.8, 5.1
CN=C(C)c1cccs1 + ClCl (chlorine) = CN=C(C)c1ccc(Cl)s1 + Cl (hydrogen chloride): -26.0, -25.7
CN=C(C)c1cccs1 + ClCl (chlorine) = CC(=NCCl)c1cccs1 + Cl (hydrogen chloride): -29.5, -28.1
CN=C(C)c1cccs1 + [H][H] (hydrogen) = CNC(C)c1cccs1: -17.6, -7.8
CN=C(C)c1ccncc1 + ClCl (chlorine) = CC(=NCCl)c1ccncc1 + Cl (hydrogen chloride): -28.7, -27.7
CN=C(C)c1ccncc1 + O[N+](=O)[O-] (nitric acid) = CN=C(C)c1ccncc1[N+](=O)[O-] + O (water): -25.3, -23.6
CN=C(C)c1ccncc1 + ClCl (chlorine) = CN=C(CCl)c1ccncc1 + Cl (hydrogen chloride): -25.0, -24.4
CN=C(C)c1ccncc1 + ClCl (chlorine) = CN=C(C)c1ccncc1Cl + Cl (hydrogen chloride): -27.5, -26.9
CN=C(C)c1ccncc1 + C (methane) = CC=NC + Cc1ccncc1: 4.3, 1.7
CN=C(C)c1ccncc1 + [H][H] (hydrogen) = CNC(C)c1ccncc1: -20.3, -11.0
CN=C(C)c1ccncc1 + ClCl (chlorine) = CN=C(C)c1ccnc(Cl)c1 + Cl (hydrogen chloride): -31.0, -30.4
CN=C(C)c1ccncc1 + O[N+](=O)[O-] (nitric acid) = CN=C(C)c1ccnc([N+](=O)[O-])c1 + O (water): -29.4, -27.9
CN=C(C=O)CS(C)=O + ClCl (chlorine) = CS(=O)CC(C=O)=NCCl + Cl (hydrogen chloride): -27.7, -26.8
CN=C(C=O)CS(C)=O + CO (methanol) = CN=C(CS(C)=O)C(O)OC: -12.1, 0.8
CN=C(C=O)CS(C)=O + C (methane) = C=O (formaldehyde) + CN=C(C)CS(C)=O: 10.1, 7.8
CN=C(C=O)CS(C)=O + C#N (hydrogen cyanide) = CN=C(CS(C)=O)C(O)C#N: -14.3, -2.8
CN=C(C=O)CS(C)=O + O (water) = CN=C(CS(C)=O)C(O)O: -9.1, 2.7
CN=C(C=O)CS(C)=O + CN (methylamine) = CN=CC(CS(C)=O)=NC + O (water): -6.1, -5.4
CN=C(C=O)CS(C)=O + C (methane) = CC=O (acetaldehyde) + CN=CCS(C)=O: 5.3, 2.3
CN=C(C=O)CS(C)=O + ClCl (chlorine) = CN=C(C=O)C(Cl)S(C)=O + Cl (hydrogen chloride): -22.5, -21.9
CN=C(CB(O)O)C(C)C + C (methane) = CC(C)C (isobutane) + CN=CCB(O)O: 3.2, 1.5
CN=C(CB(O)O)C(C)C + ClCl (chlorine) = CN=C(C(C)C)C(Cl)B(O)O + Cl (hydrogen chloride): -23.1, -22.7
CN=C(CB(O)O)C(C)C + [H][H] (hydrogen) = CNC(CB(O)O)C(C)C: -16.1, -6.8
CN=C(CB(O)O)C(C)C + ClCl (chlorine) = CN=C(CB(O)O)C(C)CCl + Cl (hydrogen chloride): -25.8, -24.9
CN=C(CB(O)O)C(C)C + C (methane) = CCC (propane) + CN=C(C)CB(O)O: 2.3, -0.4
CN=C(CB(O)O)OC + [H][H] (hydrogen) = CNC(CB(O)O)OC: -8.5, -0.2
CN=C(CB(O)O)OC + ClCl (chlorine) = COC(CB(O)O)=NCCl + Cl (hydrogen chloride): -29.8, -28.7
CN=C(CB(O)O)OC + C (methane) = CB(O)O + CN=C(C)OC: 4.7, 1.3
CN=C(CB(O)O)OC + ClCl (chlorine) = CN=C(OC)C(Cl)B(O)O + Cl (hydrogen chloride): -23.5, -23.3
CN=C(CB(O)O)OC + C (methane) = CCB(O)O + CN=COC: 11.2, 8.9